# Computed bonds broken and formed (gas phase, 298.15 K, bond dissociation enthalpies in kJ/mol, from a machine-learned potential, ±3 kJ/mol)

COc1ccc2c(C(N)=O)c[nH]c2c1 + hydrogen chloride, Cl → chloromethane, CCl + NC(=O)c1c[nH]c2cc(O)ccc12: ΔH -12.2 kJ/mol
  broken: C-O in COc1ccc2c(C(N)=O)c[nH]c2c1 256.6, Cl-H in hydrogen chloride, Cl 431.1
  formed: C-Cl in chloromethane, CCl 349.7, O-H in NC(=O)c1c[nH]c2cc(O)ccc12 350.2